Computed bond dissociation enthalpies of CS(=O)(=O)C1CCN(Cc2ccccc2)CC1 (gas phase, 298.15 K, ±3 kJ/mol):

bond: radicals formed; bond dissociation enthalpy (kJ/mol)
- C-N: CS(=O)(=O)C1CC[N]CC1 + [CH2]c1ccccc1; 296.1
- C-S: [CH3] + O=[S](=O)C1CCN(Cc2ccccc2)CC1; 296.9
- C-S: C[S](=O)=O + [CH]1CCN(Cc2ccccc2)CC1; 302.6
- C-H: CS(=O)(=O)C1CCN([CH]c2ccccc2)CC1 + [H]; 355.4
- C-H: CS(=O)(=O)C1C[CH]N(Cc2ccccc2)CC1 + [H]; 385.2
- C-C: [CH2]N1CCC(S(C)(=O)=O)CC1 + [c]1ccccc1; 401.1
- C-H: CS(=O)(=O)[C]1CCN(Cc2ccccc2)CC1 + [H]; 407.3
- C-H: CS(=O)(=O)C1[CH]CN(Cc2ccccc2)CC1 + [H]; 425.1
- C-H: [CH2]S(=O)(=O)C1CCN(Cc2ccccc2)CC1 + [H]; 436.6
- C-H: CS(=O)(=O)C1CCN(Cc2c[c]ccc2)CC1 + [H]; 470.8
- C-H: CS(=O)(=O)C1CCN(Cc2[c]cccc2)CC1 + [H]; 471.4
- C-H: CS(=O)(=O)C1CCN(Cc2cc[c]cc2)CC1 + [H]; 472.2